Distorted molecules: computed positions (Å), displacements from the relaxed shape (Å), forces (meV/Å, ±9) and work on the way back, half of force times distance (meV); atoms in the order of the SMILES, hydrogens last

## C#CC[C@H](O)/C=C/C(=O)c1ccc(C#N)cc1

C1: at (4.414, 2.171, 3.852); moved by (-0.020, -0.031, -0.020); force (4791, -747, 3265); work (69)
C2: at (3.456, 2.268, 3.231); moved by (0.019, -0.082, 0.020); force (-7749, 1457, -5526); work (189)
C3: at (2.175, 2.422, 2.332); moved by (-0.048, -0.002, -0.070); force (4544, -1924, -265); work (98)
C4: at (1.598, 0.951, 2.343); moved by (0.092, -0.115, -0.045); force (-13559, 15209, 5666); work (1626)
O5: at (2.278, 0.101, 1.983); moved by (-0.073, 0.053, 0.081); force (8869, -12644, -6071); work (905)
C6: at (0.134, 1.136, 1.570); moved by (-0.153, -0.008, 0.036); force (5536, -4859, -3610); work (469)
C7: at (0.048, 0.349, 0.361); moved by (-0.010, -0.016, -0.113); force (4375, 2396, 6916); work (432)
C8: at (-1.005, 0.519, -0.390); moved by (0.172, -0.030, -0.065); force (-11109, 2126, -1844); work (927)
O9: at (-1.973, 1.447, -0.102); moved by (-0.084, -0.081, 0.086); force (4351, -3286, -1711); work (123)
C10: at (-1.511, -0.628, -1.273); moved by (0.032, -0.126, 0.054); force (-1805, 6619, -2547); work (515)
C11: at (-2.460, -0.190, -2.305); moved by (0.031, -0.015, -0.005); force (-2396, 586, -461); work (40)
C12: at (-3.024, -1.049, -3.246); moved by (-0.140, 0.062, -0.007); force (8156, -3766, 5483); work (707)
C13: at (-2.364, -2.449, -3.308); moved by (-0.028, -0.052, -0.108); force (-199, 4587, 4740); work (372)
C14: at (-2.852, -3.396, -4.111); moved by (-0.106, -0.019, 0.054); force (-870, -5642, -7030); work (90)
N15: at (-2.958, -4.174, -5.036); moved by (0.120, -0.005, -0.094); force (-165, 2764, 3739); work (193)
C16: at (-1.494, -2.808, -2.283); moved by (-0.096, -0.070, -0.057); force (1528, 1096, 737); work (133)
C17: at (-0.989, -1.807, -1.353); moved by (0.010, -0.020, -0.056); force (890, -4645, 173); work (-46)
H18: at (5.227, 2.044, 4.467); moved by (-0.088, -0.063, 0.009); force (1248, -114, 822); work (48)
H19: at (2.527, 2.758, 1.342); moved by (0.052, 0.057, -0.036); force (-100, -381, 185); work (17)
H20: at (1.630, 3.206, 2.718); moved by (0.076, 0.019, -0.084); force (-1749, 1178, 1041); work (99)
H21: at (1.216, 1.021, 3.385); moved by (0.022, 0.180, -0.030); force (251, -1122, 401); work (104)
H22: at (3.128, -0.020, 2.388); moved by (-0.038, -0.102, -0.023); force (487, 180, 435); work (23)
H23: at (-0.525, 1.907, 1.704); moved by (-0.077, 0.012, -0.096); force (-1561, 1695, 817); work (-31)
H24: at (0.754, -0.413, 0.164); moved by (-0.022, -0.021, -0.034); force (740, -442, -41); work (3)
H25: at (-2.947, 0.842, -2.289); moved by (-0.039, 0.021, 0.010); force (1178, -1410, 446); work (36)
H26: at (-3.705, -1.015, -3.905); moved by (-0.095, -0.152, 0.094); force (-5053, 1611, -4568); work (97)
H27: at (-1.017, -3.782, -2.154); moved by (-0.027, -0.044, 0.048); force (-559, 90, -557); work (8)
H28: at (-0.277, -2.041, -0.554); moved by (0.002, 0.018, -0.014); force (-70, -614, -633); work (1)

Sum of the work: 7245 meV. Energy above the relaxed shape: 6742 meV

## Fc1ccc([C@H]2CC[C@H]2F)cc1

F1: at (-3.510, -2.362, 1.275); moved by (-0.008, -0.004, 0.004); force (663, 415, -237); work (4)
C2: at (-2.503, -1.531, 0.852); moved by (0.030, -0.004, 0.000); force (-1126, -529, 404); work (16)
C3: at (-2.690, -0.867, -0.352); moved by (-0.007, 0.015, 0.011); force (1181, -289, 1048); work (1)
C4: at (-1.660, -0.026, -0.747); moved by (0.018, -0.004, 0.035); force (-1119, 696, -1398); work (36)
C5: at (-0.567, 0.216, 0.039); moved by (-0.032, 0.017, 0.047); force (2078, -58, 247); work (28)
C6: at (0.543, 1.122, -0.566); moved by (0.021, -0.002, -0.018); force (-1586, 409, 866); work (25)
C7: at (1.730, 1.450, 0.359); moved by (0.028, -0.008, -0.038); force (-928, 1555, 2468); work (66)
C8: at (2.487, 0.289, -0.186); moved by (-0.015, 0.000, 0.041); force (1213, -466, -2046); work (51)
C9: at (1.561, 0.427, -1.440); moved by (-0.012, 0.024, -0.010); force (653, -1621, 792); work (27)
F10: at (1.211, -0.757, -2.055); moved by (0.022, 0.010, -0.013); force (-184, 140, -82); work (1)
C11: at (-0.418, -0.487, 1.258); moved by (0.005, -0.013, 0.051); force (-1560, 360, -1715); work (50)
C12: at (-1.406, -1.368, 1.685); moved by (0.014, -0.027, 0.039); force (7, 760, -1274); work (35)
H13: at (-3.548, -1.033, -0.943); moved by (0.021, 0.019, 0.013); force (-742, -161, -431); work (12)
H14: at (-1.775, 0.507, -1.711); moved by (0.006, 0.018, 0.019); force (209, -390, 696); work (-4)
H15: at (0.040, 1.984, -1.009); moved by (0.000, 0.011, 0.020); force (59, -91, -87); work (1)
H16: at (1.497, 1.442, 1.465); moved by (-0.014, 0.016, -0.001); force (259, -12, -1124); work (1)
H17: at (2.158, 2.454, 0.166); moved by (0.020, 0.031, 0.018); force (-100, -700, -166); work (13)
H18: at (2.306, -0.654, 0.317); moved by (-0.002, -0.010, 0.019); force (-118, 3, 88); work (-1)
H19: at (3.560, 0.395, -0.426); moved by (-0.009, -0.013, -0.036); force (-447, -58, 417); work (5)
H20: at (1.981, 1.068, -2.185); moved by (0.016, 0.003, 0.017); force (226, 463, -422); work (1)
H21: at (0.422, -0.304, 1.834); moved by (-0.023, 0.025, 0.000); force (1437, 152, 1126); work (15)
H22: at (-1.317, -1.878, 2.601); moved by (0.024, -0.017, 0.011); force (-75, -579, 830); work (-9)

Sum of the work: 375 meV. Energy above the relaxed shape: 370 meV

## CS/C=C\[C@H](N)C=O

C1: at (1.025, 1.195, 2.813); moved by (-0.137, 0.150, -0.123); force (4958, -10726, 6912); work (1569)
S2: at (1.048, 0.060, 1.520); moved by (-0.126, -0.014, 0.102); force (4738, -544, -470); work (319)
C3: at (-0.444, 0.208, 1.017); moved by (0.088, 0.093, -0.017); force (-8648, -2204, -4738); work (443)
C4: at (-1.112, -0.146, -0.276); moved by (-0.084, -0.097, -0.079); force (8840, 2727, 3862); work (656)
C5: at (-0.099, -0.051, -1.407); moved by (0.097, 0.199, 0.023); force (-3771, -6685, -1732); work (868)
N6: at (-0.810, 0.215, -2.620); moved by (0.029, -0.087, -0.018); force (-1369, 6255, 3898); work (327)
C7: at (0.208, -1.743, -1.564); moved by (0.153, -0.011, 0.064); force (-3946, 786, -11649); work (679)
O8: at (-0.081, -2.478, -2.779); moved by (-0.003, -0.184, -0.094); force (2051, 4389, 7825); work (775)
H9: at (0.814, 2.089, 2.732); moved by (-0.078, 0.012, -0.002); force (-1781, 8658, -1331); work (-123)
H10: at (2.174, 0.950, 3.423); moved by (0.003, -0.057, 0.082); force (-2856, 1418, -2198); work (135)
H11: at (0.502, 0.697, 3.727); moved by (0.027, 0.088, 0.070); force (-42, 1103, -1672); work (11)
H12: at (-1.232, 0.116, 1.742); moved by (-0.036, -0.122, -0.140); force (-124, 715, 1021); work (113)
H13: at (-2.075, 0.092, -0.446); moved by (0.024, 0.156, -0.100); force (-3106, 206, -447); work (-1)
H14: at (0.900, 0.178, -1.316); moved by (0.094, 0.013, -0.091); force (1994, 1809, 952); work (-62)
H15: at (-0.493, -0.275, -3.311); moved by (0.083, -0.039, 0.108); force (2261, -4183, -5055); work (98)
H16: at (-0.558, 1.185, -2.880); moved by (0.020, -0.081, -0.135); force (-707, -519, 75); work (-9)
H17: at (0.407, -2.052, -0.665); moved by (0.019, 0.218, 0.060); force (1508, -3202, 4748); work (192)

Sum of the work: 5988 meV. Energy above the relaxed shape: 6557 meV

## C[S@](=O)[C@@H]1C=C([N+](=O)[O-])C1

C1: at (0.590, -0.654, -2.682); moved by (0.069, 0.022, -0.061); force (3118, -4988, 7078); work (163)
S2: at (0.990, 0.696, -1.491); moved by (-0.078, 0.080, 0.008); force (-5087, 834, -5450); work (-210)
O3: at (2.071, 0.281, -0.770); moved by (-0.105, 0.232, -0.073); force (6563, -2151, 4574); work (761)
C4: at (-0.497, 0.443, -0.543); moved by (-0.087, -0.123, -0.098); force (1021, 3690, 663); work (304)
C5: at (-0.196, 1.479, 0.724); moved by (0.096, 0.056, -0.074); force (-2105, 458, 2168); work (168)
C6: at (-0.353, 0.419, 1.584); moved by (0.010, 0.074, 0.004); force (178, -2083, -3855); work (84)
N7: at (-0.345, 0.094, 2.955); moved by (-0.004, -0.108, -0.057); force (313, 18334, -3295); work (897)
O8: at (-0.342, 1.145, 3.673); moved by (-0.101, -0.075, -0.008); force (54, 4130, -2011); work (150)
O9: at (-0.352, -0.753, 3.588); moved by (0.081, 0.187, 0.143); force (-176, -20333, 6740); work (1426)
C10: at (-0.499, -0.644, 0.503); moved by (-0.020, 0.039, 0.004); force (3563, -1376, -497); work (63)
H11: at (-0.154, -0.330, -3.165); moved by (0.191, -0.003, 0.016); force (-5756, 2059, -4231); work (587)
H12: at (1.334, -1.171, -3.207); moved by (-0.016, -0.305, 0.091); force (1532, 461, -1060); work (131)
H13: at (0.241, -1.714, -1.992); moved by (-0.050, -0.140, 0.058); force (516, 3197, -1584); work (283)
H14: at (-1.264, 0.748, -1.302); moved by (0.021, -0.002, -0.232); force (-44, -598, 1322); work (153)
H15: at (-0.223, 2.597, 1.105); moved by (-0.040, 0.117, 0.135); force (389, -2237, -1516); work (241)
H16: at (0.530, -1.355, 0.350); moved by (0.150, -0.010, -0.064); force (-2893, 1742, 584); work (244)
H17: at (-1.378, -1.208, 0.449); moved by (0.035, 0.030, -0.014); force (-1187, -1140, 372); work (40)

Sum of the work: 5486 meV. Energy above the relaxed shape: 5631 meV

## CN(C)[C@H]1C=C1C(F)(F)F

C1: at (-0.723, -2.032, 0.241); moved by (-0.022, -0.047, 0.156); force (-1010, 42, -12912); work (997)
N2: at (-0.026, -1.184, -0.991); moved by (-0.127, -0.063, -0.225); force (4443, -2174, 8283); work (1145)
C3: at (-0.799, -0.171, -1.518); moved by (-0.053, 0.124, 0.085); force (-121, -4473, -4137); work (450)
C4: at (1.101, -0.404, 0.012); moved by (0.061, -0.025, -0.010); force (-5111, 3629, -6047); work (171)
C5: at (1.734, 0.879, -0.530); moved by (0.141, -0.053, -0.110); force (-6517, -1443, 6046); work (754)
C6: at (0.727, 0.948, 0.478); moved by (-0.043, -0.050, -0.106); force (2532, 2399, -1499); work (35)
C7: at (0.058, 1.998, 1.587); moved by (-0.031, 0.123, 0.032); force (-2928, -6962, -3422); work (438)
F8: at (0.319, 1.591, 2.767); moved by (-0.066, 0.062, -0.045); force (115, -570, 1964); work (66)
F9: at (-1.489, 1.855, 1.462); moved by (-0.248, 0.057, 0.038); force (3931, 877, 131); work (460)
F10: at (0.456, 3.142, 1.417); moved by (0.022, -0.012, 0.020); force (459, 4299, -810); work (29)
H11: at (-1.443, -1.615, 0.653); moved by (-0.071, -0.202, -0.091); force (-5670, 4588, 4771); work (479)
H12: at (-1.306, -2.794, -0.399); moved by (-0.001, -0.147, 0.133); force (684, 665, 750); work (-1)
H13: at (-0.067, -2.560, 0.615); moved by (-0.019, 0.035, -0.091); force (6407, -4403, 4524); work (344)
H14: at (-0.038, 0.206, -2.151); moved by (0.101, -0.108, 0.119); force (-216, 1957, -1037); work (178)
H15: at (-1.326, -0.974, -2.143); moved by (0.049, -0.031, 0.067); force (-998, 2301, -16); work (61)
H16: at (-1.341, 0.388, -0.880); moved by (0.056, 0.013, 0.141); force (-1865, 2345, 1766); work (-88)
H17: at (1.683, -0.949, 0.527); moved by (0.010, 0.099, -0.070); force (3654, -4642, 3609); work (338)
H18: at (2.369, 1.424, -1.079); moved by (0.128, -0.025, 0.025); force (2213, 1567, -1966); work (-97)

Sum of the work: 5758 meV. Energy above the relaxed shape: 6142 meV